Computed bonds broken and formed (isolated molecules, 298.15 K, bond dissociation enthalpies in kJ/mol, machine-learned potential, ±2 kJ/mol):

C#CCCc1ccccc1 + methane (C) → C#CCCc1cccc(C)c1 + hydrogen ([H][H])
Broken: C-H in C#CCCc1ccccc1 471.0, C-H in methane (C) 438.0
Formed: C-C in C#CCCc1cccc(C)c1 431.5, H-H in hydrogen ([H][H]) 435.4
ΔH = 909.0 - 866.9 = 42.1 kJ/mol

C=COCC(=C)N(C)C + chlorine (ClCl) → C=COCCl + C=C(Cl)N(C)C
Broken: C-C in C=COCC(=C)N(C)C 395.2, Cl-Cl in chlorine (ClCl) 242.0
Formed: C-Cl in C=COCCl 346.2, C-Cl in C=C(Cl)N(C)C 379.6
ΔH = 637.2 - 725.8 = -88.6 kJ/mol

CC(=O)CC(=O)Nc1cccc(C#N)c1 + hydrogen peroxide (OO) → N#Cc1cccc(NC(=O)O)c1 + CC(=O)CO
Broken: C-C in CC(=O)CC(=O)Nc1cccc(C#N)c1 352.2, O-O in hydrogen peroxide (OO) 209.5
Formed: C-O in N#Cc1cccc(NC(=O)O)c1 458.9, C-O in CC(=O)CO 378.1
ΔH = 561.7 - 837.0 = -275.3 kJ/mol

CC(=O)C=CCCN + hydrogen ([H][H]) → methylamine (CN) + CC=CC(C)=O
Broken: C-C in CC(=O)C=CCCN 274.1, H-H in hydrogen ([H][H]) 435.4
Formed: C-H in methylamine (CN) 387.8, C-H in CC=CC(C)=O 356.0
ΔH = 709.5 - 743.8 = -34.3 kJ/mol

CC(=O)N1CCCC1 + hydrogen chloride (Cl) → chloromethane (CCl) + O=CN1CCCC1
Broken: C-C in CC(=O)N1CCCC1 366.0, Cl-H in hydrogen chloride (Cl) 431.1
Formed: C-Cl in chloromethane (CCl) 349.7, C-H in O=CN1CCCC1 392.3
ΔH = 797.1 - 742.0 = 55.1 kJ/mol